# Conformers, computed (gas phase, atoms numbered as in the SMILES, hydrogens last, machine-learned potential, ±0.004 eV)

## CCCNc1cc(N)c2ccc(C)cc2c1C

conformer	shape	ΔE (eV)
1	C1-C2-C3-N4 -56°; C2-C3-N4-C5 -59°; C3-N4-C5-C6 -30°; C6-C7-N8-H27 -144°	0.000
2	C1-C2-C3-N4 179°; C2-C3-N4-C5 173°; C3-N4-C5-C6 17°; C6-C7-N8-H27 18°	0.002
3	C1-C2-C3-N4 64°; C2-C3-N4-C5 174°; C3-N4-C5-C6 16°; C6-C7-N8-H27 -17°	0.015
4	C1-C2-C3-N4 177°; C2-C3-N4-C5 -67°; C3-N4-C5-C6 -20°; C6-C7-N8-H27 143°	0.019
5	C1-C2-C3-N4 -65°; C2-C3-N4-C5 -88°; C3-N4-C5-C6 12°; C6-C7-N8-H27 -17°	0.030

## CCCNc1cc2cccnc2c(OC)c1OC(C)(C)CCO

conformer	shape	ΔE (eV)
1	C1-C2-C3-N4 -65°; C2-C3-N4-C5 175°; C3-N4-C5-C6 17°; C12-C13-O14-C15 -72°; C13-C16-O17-C18 78°	0.000
2	C1-C2-C3-N4 -58°; C2-C3-N4-C5 -63°; C3-N4-C5-C6 -25°; C12-C13-O14-C15 55°; C13-C16-O17-C18 -87°	0.030
3	C1-C2-C3-N4 179°; C2-C3-N4-C5 -70°; C3-N4-C5-C6 -16°; C12-C13-O14-C15 -47°; C13-C16-O17-C18 -91°; hydrogen bond N4-H···O23 2.08 Å	0.082
4	C1-C2-C3-N4 63°; C2-C3-N4-C5 -104°; C3-N4-C5-C6 11°; C12-C13-O14-C15 47°; C13-C16-O17-C18 91°; hydrogen bond N4-H···O23 2.04 Å	0.111
5	C1-C2-C3-N4 66°; C2-C3-N4-C5 89°; C3-N4-C5-C6 -15°; C12-C13-O14-C15 -50°; C13-C16-O17-C18 -88°	0.143

## CCCOB(O)c1nc(C(F)(F)C(F)(F)F)sc1F

conformer	shape	ΔE (eV)
1	C1-C2-C3-O4 -177°; C2-C3-O4-B5 -88°; C3-O4-B5-O6 0°; O4-B5-O6-H27 -179°; O4-B5-C7-N8 -1°	0.000
2	C1-C2-C3-O4 -60°; C2-C3-O4-B5 -129°; C3-O4-B5-O6 -1°; O4-B5-O6-H27 180°; O4-B5-C7-N8 1°	0.004
3	C1-C2-C3-O4 -61°; C2-C3-O4-B5 -113°; C3-O4-B5-O6 -168°; O4-B5-O6-H27 176°; O4-B5-C7-N8 -160°; hydrogen bond O6-H···N8 2.29 Å	0.080
4	C1-C2-C3-O4 64°; C2-C3-O4-B5 -169°; C3-O4-B5-O6 177°; O4-B5-O6-H27 -180°; O4-B5-C7-N8 -8°	0.081
5	C1-C2-C3-O4 63°; C2-C3-O4-B5 -179°; C3-O4-B5-O6 0°; O4-B5-O6-H27 0°; O4-B5-C7-N8 1°	0.081

## CCCOC(=O)[C@H](O)c1nncn1C#N

conformer	shape	ΔE (eV)
1	C1-C2-C3-O4 -62°; C2-C3-O4-C5 172°; C3-O4-C5-O6 1°; O4-C5-C7-O8 167°; C5-C7-O8-H24 11°; hydrogen bond O8-H···O6 2.05 Å	0.000
2	C1-C2-C3-O4 62°; C2-C3-O4-C5 83°; C3-O4-C5-O6 6°; O4-C5-C7-O8 -165°; C5-C7-O8-H24 -18°; hydrogen bond O8-H···O6 2.07 Å	0.006
3	C1-C2-C3-O4 63°; C2-C3-O4-C5 -180°; C3-O4-C5-O6 -1°; O4-C5-C7-O8 168°; C5-C7-O8-H24 11°; hydrogen bond O8-H···O6 2.05 Å	0.012
4	C1-C2-C3-O4 65°; C2-C3-O4-C5 177°; C3-O4-C5-O6 7°; O4-C5-C7-O8 -166°; C5-C7-O8-H24 -18°; hydrogen bond O8-H···O6 2.08 Å	0.036
5	C1-C2-C3-O4 -180°; C2-C3-O4-C5 176°; C3-O4-C5-O6 6°; O4-C5-C7-O8 -167°; C5-C7-O8-H24 -18°; hydrogen bond O8-H···O6 2.08 Å	0.040

## CCCOC(=O)[C@]1(OC)CCCc2ocnc2C1

conformer	shape	ΔE (eV)
1	C1-C2-C3-O4 63°; C2-C3-O4-C5 -174°; C3-O4-C5-O6 -1°; O4-C5-C7-O8 43°; C5-C7-O8-C9 64°	0.000
2	C1-C2-C3-O4 178°; C2-C3-O4-C5 84°; C3-O4-C5-O6 2°; O4-C5-C7-O8 39°; C5-C7-O8-C9 65°	0.006
3	C1-C2-C3-O4 -64°; C2-C3-O4-C5 177°; C3-O4-C5-O6 1°; O4-C5-C7-O8 -168°; C5-C7-O8-C9 69°	0.007
4	C1-C2-C3-O4 -178°; C2-C3-O4-C5 -85°; C3-O4-C5-O6 -2°; O4-C5-C7-O8 -172°; C5-C7-O8-C9 69°	0.016
5	C1-C2-C3-O4 65°; C2-C3-O4-C5 -105°; C3-O4-C5-O6 0°; O4-C5-C7-O8 35°; C5-C7-O8-C9 66°	0.022

## CCCOC(=O)O[C@](Cl)(Br)c1noc(B(OCC)OC(=O)O)n1

conformer	shape	ΔE (eV)
1	C1-C2-C3-O4 -179°; C2-C3-O4-C5 147°; C3-O4-C5-O6 1°; O4-C5-O7-C8 26°; C5-O7-C8-Cl9 -81°; hydrogen bond O22-H···O6 2.26 Å	0.000
2	C1-C2-C3-O4 65°; C2-C3-O4-C5 -178°; C3-O4-C5-O6 1°; O4-C5-O7-C8 -179°; C5-O7-C8-Cl9 -74°	0.034
3	C1-C2-C3-O4 60°; C2-C3-O4-C5 82°; C3-O4-C5-O6 1°; O4-C5-O7-C8 180°; C5-O7-C8-Cl9 -73°	0.119
4	C1-C2-C3-O4 -179°; C2-C3-O4-C5 -83°; C3-O4-C5-O6 -5°; O4-C5-O7-C8 -178°; C5-O7-C8-Cl9 -67°	0.149
5	C1-C2-C3-O4 180°; C2-C3-O4-C5 -178°; C3-O4-C5-O6 1°; O4-C5-O7-C8 179°; C5-O7-C8-Cl9 -177°	0.155